Computed positions (bohr) and forces (hartree/bohr, ±0.00018), a distorted molecule. Atoms in the order of the SMILES, hydrogens last

## CSc1ccccc1

Energy above the relaxed shape: 0.0102 hartree

atom x y z Fx Fy Fz
C1 0.676 -2.886 4.473 0.0094 -0.0489 0.0178
S2 2.002 -3.502 1.451 0.0049 0.0013 -0.0095
C3 0.784 -0.891 -0.258 -0.0267 -0.0099 0.0091
C4 -1.848 -0.520 -0.461 0.0063 -0.0310 0.0260
C5 -2.757 1.455 -1.863 -0.0484 -0.0028 0.0022
C6 -1.184 3.007 -3.155 0.0477 0.0174 -0.0088
C7 1.488 2.652 -2.981 -0.0450 0.0076 -0.0011
C8 2.384 0.752 -1.477 0.0391 -0.0127 -0.0073
H9 -1.323 -3.141 4.507 -0.0145 0.0018 -0.0020
H10 1.203 -1.119 5.164 0.0079 0.0299 0.0102
H11 1.459 -4.387 5.790 -0.0066 0.0177 -0.0160
H12 -3.154 -1.839 0.566 0.0146 0.0157 -0.0138
H13 -4.837 1.744 -1.990 0.0190 -0.0024 0.0013
H14 -1.905 4.573 -4.221 -0.0025 0.0028 -0.0049
H15 2.735 3.872 -3.967 0.0088 0.0084 -0.0071
H16 4.437 0.364 -1.427 -0.0139 0.0051 0.0037